Calculated conformers (gas phase, atoms numbered as in the SMILES, hydrogens last, ±0.4 kJ/mol)

**O[C@H](c1ncccn1)N1CCCCCC1**

| conformer | shape | energy above the lowest (kJ/mol) |
| --- | --- | --- |
| 1 | H16-O1-C2-C3 22°; O1-C2-C3-N4 -20°; O1-C2-N9-C10 65°; hydrogen bond O1-H···N4 2.04 Å | 0.0 |
| 2 | H16-O1-C2-C3 18°; O1-C2-C3-N4 159°; O1-C2-N9-C10 -157°; hydrogen bond O1-H···N8 2.03 Å | 3.9 |
| 3 | H16-O1-C2-C3 20°; O1-C2-C3-N4 -17°; O1-C2-N9-C10 61°; hydrogen bond O1-H···N4 2.03 Å | 4.4 |
| 4 | H16-O1-C2-C3 52°; O1-C2-C3-N4 135°; O1-C2-N9-C10 -60° | 5.0 |
| 5 | H16-O1-C2-C3 17°; O1-C2-C3-N4 -22°; O1-C2-N9-C10 -158°; hydrogen bond O1-H···N4 2.02 Å | 8.0 |

**O=S(=O)(Nc1nncc2ccccc12)[C@]12CCC[C@H]1CNCN2**

| conformer | shape | energy above the lowest (kJ/mol) |
| --- | --- | --- |
| 1 | O1-S2-N4-C5 -32°; S2-N4-C5-N6 -109°; O1-S2-C15-C16 46° | 0.0 |
| 2 | O1-S2-N4-C5 174°; S2-N4-C5-N6 -108°; O1-S2-C15-C16 -66°; S2 on C15 axial; C16 on C15 equatorial; C18 on C19 axial | 0.4 |
| 3 | O1-S2-N4-C5 20°; S2-N4-C5-N6 61°; O1-S2-C15-C16 -170°; S2 on C15 axial; C16 on C15 equatorial; C18 on C19 axial; hydrogen bond N23-H···N6 2.13 Å | 1.3 |
| 4 | O1-S2-N4-C5 -63°; S2-N4-C5-N6 -104°; O1-S2-C15-C16 36°; S2 on C15 axial; C16 on C15 equatorial; C18 on C19 axial; hydrogen bond N23-H···N6 2.26 Å | 2.9 |
| 5 | O1-S2-N4-C5 -162°; S2-N4-C5-N6 -62°; O1-S2-C15-C16 148°; S2 on C15 axial; C16 on C15 equatorial; C18 on C19 axial | 10.7 |

**FC(F)(F)[C@]12CC[C@H]3NCC[C@H]3[C@H]1S[C@@H](COc1cnon1)S2**

| conformer | shape | energy above the lowest (kJ/mol) |
| --- | --- | --- |
| 1 | F1-C2-C5-C6 -179°; S14-C15-C16-O17 -177°; C15-C16-O17-C18 -178°; C16-O17-C18-C19 178° | 0.0 |
| 2 | F1-C2-C5-C6 -54°; S14-C15-C16-O17 176°; C15-C16-O17-C18 77°; C16-O17-C18-C19 -179° | 0.4 |
| 3 | F1-C2-C5-C6 65°; S14-C15-C16-O17 -67°; C15-C16-O17-C18 -180°; C16-O17-C18-C19 -179° | 2.0 |
| 4 | F1-C2-C5-C6 69°; S14-C15-C16-O17 -176°; C15-C16-O17-C18 -177°; C16-O17-C18-C19 178°; C2 on C5 equatorial; S23 on C5 axial; N9 on C8 equatorial; C11 on C12 axial; S14 on C13 equatorial | 4.1 |
| 5 | F1-C2-C5-C6 -171°; S14-C15-C16-O17 179°; C15-C16-O17-C18 78°; C16-O17-C18-C19 -180°; C2 on C5 equatorial; S23 on C5 axial; N9 on C8 equatorial; C11 on C12 axial; S14 on C13 equatorial | 5.0 |

**FC(F)(F)[C@]12CC[C@H]3NCC[C@@H]3[C@H]1S[C@@H](COc1cnon1)S2**

| conformer | shape | energy above the lowest (kJ/mol) |
| --- | --- | --- |
| 1 | F1-C2-C5-C6 -47°; S14-C15-C16-O17 -176°; C15-C16-O17-C18 -177°; C16-O17-C18-C19 -180°; C2 on C5 equatorial; S23 on C5 axial; N9 on C8 equatorial; C11 on C12 equatorial; S14 on C13 equatorial | 0.0 |
| 2 | F1-C2-C5-C6 71°; S14-C15-C16-O17 -177°; C15-C16-O17-C18 -177°; C16-O17-C18-C19 179°; C2 on C5 equatorial; S23 on C5 axial; N9 on C8 equatorial; C11 on C12 equatorial; S14 on C13 equatorial | 1.0 |
| 3 | F1-C2-C5-C6 70°; S14-C15-C16-O17 -63°; C15-C16-O17-C18 -79°; C16-O17-C18-C19 180°; C2 on C5 equatorial; S23 on C5 axial; N9 on C8 equatorial; C11 on C12 equatorial; S14 on C13 equatorial | 4.9 |
| 4 | F1-C2-C5-C6 -55°; S14-C15-C16-O17 177°; C15-C16-O17-C18 77°; C16-O17-C18-C19 180° | 18.2 |
| 5 | F1-C2-C5-C6 64°; S14-C15-C16-O17 -178°; C15-C16-O17-C18 -179°; C16-O17-C18-C19 179° | 18.6 |

**FC(F)(F)[C@]12CC[C@@H]3NCC[C@H]3[C@H]1S[C@@H](COc1cnon1)S2**

| conformer | shape | energy above the lowest (kJ/mol) |
| --- | --- | --- |
| 1 | F1-C2-C5-C6 57°; S14-C15-C16-O17 -59°; C15-C16-O17-C18 -76°; C16-O17-C18-C19 -180°; C2 on C5 axial; S23 on C5 equatorial; N9 on C8 equatorial; C11 on C12 equatorial; S14 on C13 axial | 0.0 |
| 2 | F1-C2-C5-C6 -62°; S14-C15-C16-O17 -178°; C15-C16-O17-C18 -177°; C16-O17-C18-C19 179°; C2 on C5 axial; S23 on C5 equatorial; N9 on C8 equatorial; C11 on C12 equatorial; S14 on C13 axial | 0.4 |
| 3 | F1-C2-C5-C6 178°; S14-C15-C16-O17 177°; C15-C16-O17-C18 78°; C16-O17-C18-C19 -180°; C2 on C5 axial; S23 on C5 equatorial; N9 on C8 equatorial; C11 on C12 equatorial; S14 on C13 axial | 0.4 |
| 4 | F1-C2-C5-C6 178°; S14-C15-C16-O17 -64°; C15-C16-O17-C18 -179°; C16-O17-C18-C19 -178°; C2 on C5 axial; S23 on C5 equatorial; N9 on C8 equatorial; C11 on C12 equatorial; S14 on C13 axial | 0.8 |
| 5 | F1-C2-C5-C6 56°; S14-C15-C16-O17 -66°; C15-C16-O17-C18 180°; C16-O17-C18-C19 179°; C2 on C5 axial; S23 on C5 equatorial; N9 on C8 equatorial; C11 on C12 equatorial; S14 on C13 axial | 1.5 |

**OB(O)[C@H](CC1CCCCCC1)C[C@H]1CCO[C@@H]1O**

| conformer | shape | energy above the lowest (kJ/mol) |
| --- | --- | --- |
| 1 | H20-O1-B2-O3 -179°; O1-B2-O3-H21 0°; O1-B2-C4-C5 -125°; B2-C4-C5-C6 55°; C4-C5-C6-C7 59° | 0.0 |
| 2 | H20-O1-B2-O3 -179°; O1-B2-O3-H21 179°; O1-B2-C4-C5 -143°; B2-C4-C5-C6 61°; C4-C5-C6-C7 71° | 8.6 |
| 3 | H20-O1-B2-O3 0°; O1-B2-O3-H21 0°; O1-B2-C4-C5 -138°; B2-C4-C5-C6 80°; C4-C5-C6-C7 64° | 15.8 |
| 4 | H20-O1-B2-O3 -1°; O1-B2-O3-H21 1°; O1-B2-C4-C5 153°; B2-C4-C5-C6 -66°; C4-C5-C6-C7 141° | 17.2 |
| 5 | H20-O1-B2-O3 -7°; O1-B2-O3-H21 7°; O1-B2-C4-C5 -14°; B2-C4-C5-C6 167°; C4-C5-C6-C7 91° | 23.1 |